# Conformers (calculated, gas phase, atoms numbered as in the SMILES, hydrogens last, ±0.1 kcal/mol)

## CC#C/C=C\C(C)(C)C

conformer: shape | relative energy (kcal/mol)
1: C4-C5-C6-C7 -180° | 0.00
2: C4-C5-C6-C7 1° | 0.56

## CC#C/C=C/C(C)=O

1: C4-C5-C6-C7 0° | 0.00
2: C4-C5-C6-C7 180° | 0.12

16
CC#C/C=C/C(C)=O conformer 1, 0.00 kcal/mol
C -1.926 1.824 -2.905
C -1.256 1.083 -1.844
C -0.695 0.480 -0.959
C -0.058 -0.257 0.075
C 0.943 0.229 0.829
C 1.607 -0.536 1.904
C 1.157 -1.947 2.194
O 2.507 -0.019 2.539
H -2.911 2.151 -2.577
H -2.051 1.201 -3.788
H -1.350 2.704 -3.183
H -0.420 -1.264 0.244
H 1.317 1.232 0.676
H 0.102 -1.966 2.468
H 1.283 -2.578 1.315
H 1.753 -2.339 3.011

16
CC#C/C=C/C(C)=O conformer 2, 0.12 kcal/mol
C -2.089 1.435 3.137
C -1.373 1.172 1.894
C -0.782 0.953 0.862
C -0.097 0.738 -0.362
C 0.503 -0.414 -0.699
C 1.196 -0.546 -2.007
C 1.837 -1.880 -2.285
O 1.239 0.369 -2.805
H -3.155 1.543 2.945
H -1.949 0.621 3.845
H -1.733 2.355 3.595
H -0.056 1.556 -1.073
H 0.494 -1.263 -0.028
H 2.321 -1.864 -3.255
H 2.566 -2.110 -1.507
H 1.080 -2.664 -2.258

## CC#C/C=C\CF

1: C4-C5-C6-F7 134° | 0.00
2: C4-C5-C6-F7 0° | 3.05

14
CC#C/C=C\CF conformer 1, 0.00 kcal/mol
C -0.943 2.220 1.717
C -0.844 0.948 1.010
C -0.759 -0.105 0.422
C -0.690 -1.357 -0.258
C 0.307 -1.715 -1.079
C 1.471 -0.849 -1.405
F 2.642 -1.596 -1.323
H -0.046 2.817 1.564
H -1.067 2.057 2.785
H -1.798 2.791 1.359
H -1.511 -2.042 -0.095
H 0.278 -2.684 -1.560
H 1.550 -0.014 -0.712
H 1.408 -0.469 -2.425

14
CC#C/C=C\CF conformer 2, 3.05 kcal/mol
C 2.682 -1.088 0.893
C 1.343 -0.958 0.332
C 0.233 -0.802 -0.119
C -1.075 -0.728 -0.678
C -1.879 0.341 -0.739
C -1.631 1.726 -0.251
F -0.396 1.878 0.340
H 3.015 -0.140 1.311
H 3.393 -1.392 0.128
H 2.698 -1.835 1.685
H -1.452 -1.652 -1.099
H -2.850 0.214 -1.204
H -2.389 2.006 0.484
H -1.691 2.431 -1.083